Conformers of CCOC1([N+](=O)[O-])CCCCC1 (calculated, gas phase, atoms numbered as in the SMILES, hydrogens last, ±0.1 kcal/mol)

| conformer | shape | relative energy (kcal/mol) |
| --- | --- | --- |
| 1 | C1-C2-O3-C4 -165°; C2-O3-C4-N5 74°; O3-C4-N5-O6 -175°; O3 on C4 axial; N5 on C4 equatorial | 0.00 |
| 2 | C1-C2-O3-C4 -172°; C2-O3-C4-N5 67°; O3-C4-N5-O6 -109°; O3 on C4 equatorial; N5 on C4 axial | 1.34 |
| 3 | C1-C2-O3-C4 -67°; C2-O3-C4-N5 80°; O3-C4-N5-O6 40°; O3 on C4 axial; N5 on C4 equatorial | 2.38 |
| 4 | C1-C2-O3-C4 74°; C2-O3-C4-N5 -78°; O3-C4-N5-O6 122°; O3 on C4 equatorial; N5 on C4 axial | 3.34 |